## Conformers of O=CCNC(=O)CCCO, calculated (isolated molecules, atoms numbered as in the SMILES, hydrogens last, ±0.004 eV)

| conformer | shape | ΔE (eV) |
| --- | --- | --- |
| 1 | O1-C2-C3-N4 -8°; C2-C3-N4-C5 -74°; C3-N4-C5-O6 -15°; N4-C5-C7-C8 -94°; C5-C7-C8-C9 92°; hydrogen bond N4-H···O10 2.12 Å; hydrogen bond O10-H···O1 2.01 Å | 0.000 |
| 2 | O1-C2-C3-N4 0°; C2-C3-N4-C5 -115°; C3-N4-C5-O6 -12°; N4-C5-C7-C8 -99°; C5-C7-C8-C9 51°; hydrogen bond O10-H···O1 2.19 Å | 0.004 |
| 3 | O1-C2-C3-N4 -1°; C2-C3-N4-C5 -177°; C3-N4-C5-O6 -1°; N4-C5-C7-C8 -119°; C5-C7-C8-C9 -73°; hydrogen bond O10-H···O6 1.85 Å | 0.031 |
| 4 | O1-C2-C3-N4 -5°; C2-C3-N4-C5 -77°; C3-N4-C5-O6 -8°; N4-C5-C7-C8 -89°; C5-C7-C8-C9 57°; hydrogen bond N4-H···O10 2.16 Å | 0.077 |
| 5 | O1-C2-C3-N4 0°; C2-C3-N4-C5 -178°; C3-N4-C5-O6 -2°; N4-C5-C7-C8 150°; C5-C7-C8-C9 -65° | 0.091 |